**Bond strengths of CC(C)(CBr)[N+](=O)[O-], computed (isolated molecules, 298.15 K, ±1.9 kJ/mol)**

| bond | radicals formed | bond dissociation enthalpy (kJ/mol) |
| --- | --- | --- |
| C-C | methyl radical, [CH3] + C[C](CBr)[N+](=O)[O-] | 350.9 |
| C-C | C[C](C)[N+](=O)[O-] + [CH2]Br | 343.3 |
| C-Br | [CH2]C(C)(C)[N+](=O)[O-] + bromine atom, [Br] | 294.6 |
| C-H | [CH2]C(C)(CBr)[N+](=O)[O-] + hydrogen atom, [H] | 430.3 |
| C-H | CC(C)([CH]Br)[N+](=O)[O-] + hydrogen atom, [H] | 415.2 |
| C-N | C[C](C)CBr + O=[N+][O-] | 231.1 |